Electron affinities of radicals, calculated (gas phase, 298.15 K, from a machine-learned potential, ±2 kJ/mol)

radical: anion; electron affinity (kJ/mol)
[C]#CCc1ccc(Cl)cc1: [C-]#CCc1ccc(Cl)cc1; 313.5